Effects of one substituent, computed (gas phase, 298.15 K, ±2 kJ/mol)

**Bond dissociation enthalpy**

| substituent | molecule | product | bond dissociation enthalpy (kJ/mol) |
| --- | --- | --- | --- |
| methoxymethyl | COCc1ccc(OC(F)(F)F)cc1 | COCc1c[c]c(OC(F)(F)F)cc1 + [H] | 476 |
| 2-thienyl | FC(F)(F)Oc1ccc(-c2cccs2)cc1 | FC(F)(F)Oc1[c]cc(-c2cccs2)cc1 + [H] | 477 |
| H | FC(F)(F)Oc1ccccc1 (trifluoromethoxybenzene) | FC(F)(F)Oc1[c]cccc1 + [H] | 477 |
| 4-pyridyl | FC(F)(F)Oc1ccc(-c2ccncc2)cc1 | FC(F)(F)Oc1[c]cc(-c2ccncc2)cc1 + [H] | 477 |
| ethynyl | C#Cc1ccc(OC(F)(F)F)cc1 | C#Cc1c[c]c(OC(F)(F)F)cc1 + [H] | 478 |
| phenoxy | FC(F)(F)Oc1ccc(Oc2ccccc2)cc1 | FC(F)(F)Oc1[c]cc(Oc2ccccc2)cc1 + [H] | 480 |
| 2-hydroxyethyl | OCCc1ccc(OC(F)(F)F)cc1 | OCCc1c[c]c(OC(F)(F)F)cc1 + [H] | 482 |

**Proton affinity**

| substituent | molecule | product | proton affinity (kJ/mol) |
| --- | --- | --- | --- |
| nitro | CC(C)C(N)C(=O)NC[N+](=O)[O-] | CC(C)C(N)C(=[OH+])NC[N+](=O)[O-] | 882 |
| cyano | CC(C)C(N)C(=O)NCC#N | CC(C)C(N)C(=[OH+])NCC#N | 894 |
| fluoro | CC(C)C(N)C(=O)NCF | CC(C)C(N)C(=[OH+])NCF | 900 |
| chloro | CC(C)C(N)C(=O)NCCl | CC(C)C(N)C(=[OH+])NCCl | 904 |
| methylsulfonyl | CC(C)C(N)C(=O)NCS(C)(=O)=O | CC(C)C(N)C(=[OH+])NCS(C)(=O)=O | 910 |
| hydroxy | CC(C)C(N)C(=O)NCO | CC(C)C(N)C(=[OH+])NCO | 913 |
| mercapto | CC(C)C(N)C(=O)NCS | CC(C)C(N)C(=[OH+])NCS | 919 |
| carboxy | CC(C)C(N)C(=O)NCC(=O)O | CC(C)C(N)C(=[OH+])NCC(=O)O | 925 |
| methoxy | COCNC(=O)C(N)C(C)C | COCNC(=[OH+])C(N)C(C)C | 926 |
| methylthio | CSCNC(=O)C(N)C(C)C | CSCNC(=[OH+])C(N)C(C)C | 929 |
| formyl | CC(C)C(N)C(=O)NCC=O | CC(C)C(N)C(=[OH+])NCC=O | 929 |
| isopropenyl | C=C(C)CNC(=O)C(N)C(C)C | C=C(C)CNC(=[OH+])C(N)C(C)C | 934 |
| vinyl | C=CCNC(=O)C(N)C(C)C | C=CCNC(=[OH+])C(N)C(C)C | 936 |
| H | CNC(=O)C(N)C(C)C | CNC(=[OH+])C(N)C(C)C | 936 |
| acetyl | CC(=O)CNC(=O)C(N)C(C)C | CC(=O)CNC(=[OH+])C(N)C(C)C | 945 |
| isopropyl | CC(C)CNC(=O)C(N)C(C)C | CC(C)CNC(=[OH+])C(N)C(C)C | 947 |
| hydroxymethyl | CC(C)C(N)C(=O)NCCO | CC(C)C(N)C(=[OH+])NCCO | 950 |
| cyclopropyl | CC(C)C(N)C(=O)NCC1CC1 | CC(C)C(N)C(=[OH+])NCC1CC1 | 950 |
| benzyl | CC(C)C(N)C(=O)NCCc1ccccc1 | CC(C)C(N)C(=[OH+])NCCc1ccccc1 | 956 |
| acetamido | CC(=O)NCNC(=O)C(N)C(C)C | CC(=O)NCNC(=[OH+])C(N)C(C)C | 961 |